Computed bonds broken and formed (gas phase, 298.15 K, bond dissociation enthalpies in kJ/mol, ±2 kJ/mol)

N#Cc1ccc(C(O)(O)C[SiH3])cc1 + N (ammonia) → NC[SiH3] + N#Cc1ccc(C(O)O)cc1; broken C-C in N#Cc1ccc(C(O)(O)C[SiH3])cc1 309.6, N-H in N (ammonia) 448.6; formed C-N in NC[SiH3] 334.1, C-H in N#Cc1ccc(C(O)O)cc1 347.6; ΔH 758.2 - 681.7 = 76.5 kJ/mol